## Calculated enthalpies of homolysis (isolated molecules, 298.15 K, some bonds left out, from a machine-learned potential, ±2 kJ/mol)

### COC(=O)CC(=NCc1ccco1)OC

{"bond": "C-O", "radicals_formed": "[CH3] + COC(CC([O])=O)=NCc1ccco1", "enthalpy_of_homolysis_kj_per_mol": 366.7}
{"bond": "C-O", "radicals_formed": "C[O] + COC(C[C]=O)=NCc1ccco1", "enthalpy_of_homolysis_kj_per_mol": 419.5}
{"bond": "C-C", "radicals_formed": "CO[C]=O + [CH2]C(=NCc1ccco1)OC", "enthalpy_of_homolysis_kj_per_mol": 359.1}
{"bond": "C-C", "radicals_formed": "[CH2]C(=O)OC + CO[C]=NCc1ccco1", "enthalpy_of_homolysis_kj_per_mol": 374.9}
{"bond": "C-N", "radicals_formed": "COC(=[N])CC(=O)OC + [CH2]c1ccco1", "enthalpy_of_homolysis_kj_per_mol": 272.5}
{"bond": "C-C", "radicals_formed": "[CH2]N=C(CC(=O)OC)OC + [c]1ccco1", "enthalpy_of_homolysis_kj_per_mol": 421.7}
{"bond": "C-O", "radicals_formed": "COC(=O)C[C]=NCc1ccco1 + C[O]", "enthalpy_of_homolysis_kj_per_mol": 406.9}
{"bond": "C-O", "radicals_formed": "COC(=O)CC([O])=NCc1ccco1 + [CH3]", "enthalpy_of_homolysis_kj_per_mol": 300.6}
{"bond": "C-H", "radicals_formed": "[CH2]OC(=O)CC(=NCc1ccco1)OC + [H]", "enthalpy_of_homolysis_kj_per_mol": 417.0}
{"bond": "C-H", "radicals_formed": "COC(=O)[CH]C(=NCc1ccco1)OC + [H]", "enthalpy_of_homolysis_kj_per_mol": 396.7}
{"bond": "C-H", "radicals_formed": "COC(=O)CC(=N[CH]c1ccco1)OC + [H]", "enthalpy_of_homolysis_kj_per_mol": 338.2}
{"bond": "C-H", "radicals_formed": "COC(=O)CC(=NCc1[c]cco1)OC + [H]", "enthalpy_of_homolysis_kj_per_mol": 502.8}
{"bond": "C-H", "radicals_formed": "COC(=O)CC(=NCc1c[c]co1)OC + [H]", "enthalpy_of_homolysis_kj_per_mol": 500.3}
{"bond": "C-H", "radicals_formed": "COC(=O)CC(=NCc1cc[c]o1)OC + [H]", "enthalpy_of_homolysis_kj_per_mol": 502.1}
{"bond": "C-H", "radicals_formed": "[CH2]OC(CC(=O)OC)=NCc1ccco1 + [H]", "enthalpy_of_homolysis_kj_per_mol": 416.7}

### COC(=O)CN=C(C)OC

{"bond": "C-O", "radicals_formed": "[CH3] + COC(C)=NCC([O])=O", "enthalpy_of_homolysis_kj_per_mol": 367.5}
{"bond": "C-O", "radicals_formed": "C[O] + COC(C)=NC[C]=O", "enthalpy_of_homolysis_kj_per_mol": 416.6}
{"bond": "C-C", "radicals_formed": "CO[C]=O + [CH2]N=C(C)OC", "enthalpy_of_homolysis_kj_per_mol": 342.4}
{"bond": "C-N", "radicals_formed": "[CH2]C(=O)OC + COC(C)=[N]", "enthalpy_of_homolysis_kj_per_mol": 315.6}
{"bond": "C-C", "radicals_formed": "CO[C]=NCC(=O)OC + [CH3]", "enthalpy_of_homolysis_kj_per_mol": 402.7}
{"bond": "C-O", "radicals_formed": "C[C]=NCC(=O)OC + C[O]", "enthalpy_of_homolysis_kj_per_mol": 409.8}
{"bond": "C-O", "radicals_formed": "COC(=O)CN=C(C)[O] + [CH3]", "enthalpy_of_homolysis_kj_per_mol": 301.7}
{"bond": "C-H", "radicals_formed": "[CH2]OC(=O)CN=C(C)OC + [H]", "enthalpy_of_homolysis_kj_per_mol": 416.5}
{"bond": "C-H", "radicals_formed": "COC(=O)[CH]N=C(C)OC + [H]", "enthalpy_of_homolysis_kj_per_mol": 351.4}
{"bond": "C-H", "radicals_formed": "[CH2]C(=NCC(=O)OC)OC + [H]", "enthalpy_of_homolysis_kj_per_mol": 404.0}
{"bond": "C-H", "radicals_formed": "[CH2]OC(C)=NCC(=O)OC + [H]", "enthalpy_of_homolysis_kj_per_mol": 415.0}

### COC(=O)CN=C(CC1CC1)OC

{"bond": "C-O", "radicals_formed": "[CH3] + COC(CC1CC1)=NCC([O])=O", "enthalpy_of_homolysis_kj_per_mol": 366.9}
{"bond": "C-O", "radicals_formed": "C[O] + COC(CC1CC1)=NC[C]=O", "enthalpy_of_homolysis_kj_per_mol": 416.7}
{"bond": "C-C", "radicals_formed": "CO[C]=O + [CH2]N=C(CC1CC1)OC", "enthalpy_of_homolysis_kj_per_mol": 342.6}
{"bond": "C-N", "radicals_formed": "[CH2]C(=O)OC + COC(=[N])CC1CC1", "enthalpy_of_homolysis_kj_per_mol": 313.2}
{"bond": "C-C", "radicals_formed": "CO[C]=NCC(=O)OC + [CH2]C1CC1", "enthalpy_of_homolysis_kj_per_mol": 385.3}
{"bond": "C-C", "radicals_formed": "[CH2]C(=NCC(=O)OC)OC + [CH]1CC1", "enthalpy_of_homolysis_kj_per_mol": 386.7}
{"bond": "C-O", "radicals_formed": "COC(=O)CN=[C]CC1CC1 + C[O]", "enthalpy_of_homolysis_kj_per_mol": 407.9}
{"bond": "C-O", "radicals_formed": "COC(=O)CN=C([O])CC1CC1 + [CH3]", "enthalpy_of_homolysis_kj_per_mol": 301.3}
{"bond": "C-H", "radicals_formed": "COC(=O)[CH]N=C(CC1CC1)OC + [H]", "enthalpy_of_homolysis_kj_per_mol": 350.7}
{"bond": "C-H", "radicals_formed": "COC(=O)CN=C([CH]C1CC1)OC + [H]", "enthalpy_of_homolysis_kj_per_mol": 375.3}
{"bond": "C-H", "radicals_formed": "COC(=O)CN=C(C[C]1CC1)OC + [H]", "enthalpy_of_homolysis_kj_per_mol": 443.9}
{"bond": "C-H", "radicals_formed": "COC(=O)CN=C(CC1[CH]C1)OC + [H]", "enthalpy_of_homolysis_kj_per_mol": 453.9}
{"bond": "C-H", "radicals_formed": "[CH2]OC(CC1CC1)=NCC(=O)OC + [H]", "enthalpy_of_homolysis_kj_per_mol": 414.8}